Calculated reaction energies (gas phase, 298.15 K, from a machine-learned potential, ±2 kJ/mol)

reaction	reaction enthalpy (kJ/mol)
CC(Cl)N(C)C + chlorine (ClCl) ⇌ CN(C)C(C)(Cl)Cl + hydrogen chloride (Cl)	-108.3
CC(Cl)N=O + chlorine (ClCl) ⇌ CC(Cl)(Cl)N=O + hydrogen chloride (Cl)	-112.8
C=CCON=O + 1,3-butadiene (C=CC=C) ⇌ O=NOCC1CC=CCC1	-171.4
CSc1cc(CO)on1 + hydrogen peroxide (OO) ⇌ CS(=O)c1cc(CO)on1 + water (O)	-191.3
SC1CNCCO1 + chlorine (ClCl) ⇌ SC1OCCNC1Cl + hydrogen chloride (Cl)	-123.5
C=CC1CCC(C#N)C1 + chlorine (ClCl) ⇌ C=CC1CCC(C#N)C1Cl + hydrogen chloride (Cl)	-124.6
NNC1OCC1C(=O)O + methylamine (CN) ⇌ CNC(=O)C1COC1NN + water (O)	-31.2
FC(F)C1=CC1 + hydrogen chloride (Cl) ⇌ FC(F)C1CC1Cl	-171.6